**Calculated isomers of C9H16O4S (gas phase, 298.15 K, ±0.2 kcal/mol)**

| isomer | relative enthalpy (kcal/mol) |
| --- | --- |
| CC(C)(C)/C=C\C(=O)OCS(C)(=O)=O | 5.6 |
| CC(C)(C)/C=C/C(=O)OCS(C)(=O)=O | 0.0 |